Calculated reaction enthalpies from bond strengths (gas phase, 298.15 K, bond dissociation enthalpies in kJ/mol, ±2 kJ/mol):

CC(CC(=O)O)C(N)=O + N → NC(=O)O + CC(C)C(N)=O
Broken: C-C in CC(CC(=O)O)C(N)=O 399.1, N-H in N 448.6
Formed: C-N in NC(=O)O 435.2, C-H in CC(C)C(N)=O 427.2
ΔH = 847.7 - 862.4 = -14.7 kJ/mol

O=C(O)CNC[N+](=O)[O-] + OO → O=C(O)CNO + O=[N+]([O-])CO
Broken: N-C in O=C(O)CNC[N+](=O)[O-] 363.5, O-O in OO 209.5
Formed: N-O in O=C(O)CNO 262.3, C-O in O=[N+]([O-])CO 403.9
ΔH = 573.0 - 666.2 = -93.2 kJ/mol

CCc1csc(SC)n1 + CCl → CCC + CSc1nc(Cl)cs1
Broken: C-C in CCc1csc(SC)n1 443.2, C-Cl in CCl 349.7
Formed: C-C in CCC 372.4, C-Cl in CSc1nc(Cl)cs1 405.4
ΔH = 792.9 - 777.8 = 15.1 kJ/mol